## Computed bonds broken and formed (gas phase, 298.15 K, bond dissociation enthalpies in kcal/mol, machine-learned potential, ±0.5 kcal/mol)

N#Cn1cccc1 + CCl (chloromethane) -> C (methane) + N#Cn1ccc(Cl)c1: ΔH -1.6 kcal/mol
  broken: H-C in N#Cn1cccc1 120.0, C-Cl in CCl (chloromethane) 83.6
  formed: H-C in C (methane) 104.7, C-Cl in N#Cn1ccc(Cl)c1 100.5